Calculated bonds broken and formed (gas phase, 298.15 K, bond dissociation enthalpies in kJ/mol, from a machine-learned potential, ±2 kJ/mol):

COc1cc(C(N)=O)no1 + O → COO + NC(=O)c1ccon1; broken O-C in COc1cc(C(N)=O)no1 461.9, O-H in O 496.4; formed O-O in COO 184.3, C-H in NC(=O)c1ccon1 500.3; ΔH 958.3 - 684.6 = 273.7 kJ/mol

O=C(CCF)CC(O)B(O)O + C → CCCF + O=CCC(O)B(O)O; broken C-C in O=C(CCF)CC(O)B(O)O 344.9, C-H in C 438.0; formed C-C in CCCF 379.6, C-H in O=CCC(O)B(O)O 376.6; ΔH 782.9 - 756.2 = 26.7 kJ/mol